Calculated conformers (isolated molecules, atoms numbered as in the SMILES, hydrogens last, ±0.4 kJ/mol):

O=CC(=O)CC1CC1

| conformer | shape | energy above the lowest (kJ/mol) |
| --- | --- | --- |
| 1 | O1-C2-C3-O4 175°; C2-C3-C5-C6 -89°; C3-C5-C6-C7 153° | 0.0 |
| 2 | O1-C2-C3-O4 -179°; C2-C3-C5-C6 -175°; C3-C5-C6-C7 157° | 0.7 |
| 3 | O1-C2-C3-O4 177°; C2-C3-C5-C6 -72°; C3-C5-C6-C7 -145° | 0.9 |

OCC[C@H]1C[C@H]1/C=C/S

| conformer | shape | energy above the lowest (kJ/mol) |
| --- | --- | --- |
| 1 | H10-O1-C2-C3 174°; O1-C2-C3-C4 -63°; C2-C3-C4-C5 -151°; C5-C6-C7-C8 -150°; C7-C8-S9-H21 -3° | 0.0 |
| 2 | H10-O1-C2-C3 54°; O1-C2-C3-C4 -64°; C2-C3-C4-C5 87°; C5-C6-C7-C8 -25°; C7-C8-S9-H21 0° | 1.0 |
| 3 | H10-O1-C2-C3 -180°; O1-C2-C3-C4 63°; C2-C3-C4-C5 82°; C5-C6-C7-C8 -24°; C7-C8-S9-H21 0° | 1.8 |
| 4 | H10-O1-C2-C3 58°; O1-C2-C3-C4 63°; C2-C3-C4-C5 -160°; C5-C6-C7-C8 -14°; C7-C8-S9-H21 3° | 1.8 |
| 5 | H10-O1-C2-C3 -65°; O1-C2-C3-C4 -61°; C2-C3-C4-C5 -157°; C5-C6-C7-C8 -20°; C7-C8-S9-H21 0° | 2.0 |

OCC[C@H]1C[C@H]1/C=C\S

| conformer | shape | energy above the lowest (kJ/mol) |
| --- | --- | --- |
| 1 | H10-O1-C2-C3 -59°; O1-C2-C3-C4 72°; C2-C3-C4-C5 -165°; C5-C6-C7-C8 -179°; C7-C8-S9-H21 -167° | 0.0 |
| 2 | H10-O1-C2-C3 -67°; O1-C2-C3-C4 -58°; C2-C3-C4-C5 -154°; C5-C6-C7-C8 173°; C7-C8-S9-H21 -14° | 2.1 |
| 3 | H10-O1-C2-C3 -177°; O1-C2-C3-C4 -179°; C2-C3-C4-C5 -153°; C5-C6-C7-C8 -178°; C7-C8-S9-H21 170° | 2.4 |
| 4 | H10-O1-C2-C3 53°; O1-C2-C3-C4 -63°; C2-C3-C4-C5 89°; C5-C6-C7-C8 155°; C7-C8-S9-H21 -6° | 2.8 |
| 5 | H10-O1-C2-C3 -60°; O1-C2-C3-C4 62°; C2-C3-C4-C5 -165°; C5-C6-C7-C8 -74°; C7-C8-S9-H21 6° | 4.3 |

OCC[C@H]1C[C@@H]1/C=C/S

| conformer | shape | energy above the lowest (kJ/mol) |
| --- | --- | --- |
| 1 | H10-O1-C2-C3 -55°; O1-C2-C3-C4 63°; C2-C3-C4-C5 -158°; C5-C6-C7-C8 21°; C7-C8-S9-H21 0° | 0.0 |
| 2 | H10-O1-C2-C3 -178°; O1-C2-C3-C4 -60°; C2-C3-C4-C5 -150°; C5-C6-C7-C8 -95°; C7-C8-S9-H21 156° | 0.1 |
| 3 | H10-O1-C2-C3 -68°; O1-C2-C3-C4 62°; C2-C3-C4-C5 77°; C5-C6-C7-C8 23°; C7-C8-S9-H21 0° | 1.7 |
| 4 | H10-O1-C2-C3 77°; O1-C2-C3-C4 -59°; C2-C3-C4-C5 -145°; C5-C6-C7-C8 -87°; C7-C8-S9-H21 0° | 2.7 |
| 5 | H10-O1-C2-C3 65°; O1-C2-C3-C4 62°; C2-C3-C4-C5 87°; C5-C6-C7-C8 -35°; C7-C8-S9-H21 179° | 7.5 |

OCC[C@H]1C[C@@H]1/C=C\S

| conformer | shape | energy above the lowest (kJ/mol) |
| --- | --- | --- |
| 1 | H10-O1-C2-C3 82°; O1-C2-C3-C4 -60°; C2-C3-C4-C5 -151°; C5-C6-C7-C8 -142°; C7-C8-S9-H21 170° | 0.0 |
| 2 | H10-O1-C2-C3 175°; O1-C2-C3-C4 -63°; C2-C3-C4-C5 -150°; C5-C6-C7-C8 158°; C7-C8-S9-H21 -163° | 1.8 |
| 3 | H10-O1-C2-C3 63°; O1-C2-C3-C4 71°; C2-C3-C4-C5 -154°; C5-C6-C7-C8 -151°; C7-C8-S9-H21 -2° | 2.6 |
| 4 | H10-O1-C2-C3 55°; O1-C2-C3-C4 -64°; C2-C3-C4-C5 87°; C5-C6-C7-C8 -144°; C7-C8-S9-H21 1° | 4.7 |

NC(=O)[C@]12OCO[C@H]1CC[C@H]2OC(=O)c1ncc2nscc2n1

| conformer | shape | energy above the lowest (kJ/mol) |
| --- | --- | --- |
| 1 | H24-N1-C2-O3 15°; N1-C2-C4-O5 5°; C10-C11-O12-C13 -179°; C11-O12-C13-O14 2°; O12-C13-C15-N16 -179° | 0.0 |
| 2 | H24-N1-C2-O3 15°; N1-C2-C4-O5 5°; C10-C11-O12-C13 -179°; C11-O12-C13-O14 2°; O12-C13-C15-N16 4° | 0.7 |
| 3 | H24-N1-C2-O3 13°; N1-C2-C4-O5 8°; C10-C11-O12-C13 -176°; C11-O12-C13-O14 5°; O12-C13-C15-N16 25° | 2.5 |
| 4 | H24-N1-C2-O3 9°; N1-C2-C4-O5 -12°; C10-C11-O12-C13 -80°; C11-O12-C13-O14 3°; O12-C13-C15-N16 20° | 7.9 |
| 5 | H24-N1-C2-O3 4°; N1-C2-C4-O5 -1°; C10-C11-O12-C13 -78°; C11-O12-C13-O14 1°; O12-C13-C15-N16 -179° | 13.4 |